Computed bonds broken and formed (gas phase, 298.15 K, bond dissociation enthalpies in kcal/mol, ±0.5 kcal/mol)

NC(=O)C1CCC(Br)C1 + ammonia, N -> NC1CCC(Br)C1 + formamide, NC=O
Broken: C-C in NC(=O)C1CCC(Br)C1 84.9, N-H in ammonia, N 107.2
Formed: C-N in NC1CCC(Br)C1 83.4, C-H in formamide, NC=O 93.8
ΔH = 192.1 - 177.2 = 14.9 kcal/mol